## Isomers of C7H9NO (calculated, isolated molecules, 298.15 K, ±0.19 kcal/mol)

{"isomer": "C=C[C@H]1COC[C@@H]1C#N", "relative_enthalpy_kcal_per_mol": 0.0}
{"isomer": "C=C[C@H]1COC[C@H]1C#N", "relative_enthalpy_kcal_per_mol": 0.4}